# Conformers, computed (isolated molecules, atoms numbered as in the SMILES, hydrogens last, ±0.4 kJ/mol)

## CC(=O)Nc1csc(C=O)n1

conformer: shape, relative energy (kJ/mol)
1: C1-C2-N4-C5 178°; C2-N4-C5-C6 1°; S7-C8-C9-O10 0°, 0.00
2: C1-C2-N4-C5 -179°; C2-N4-C5-C6 -1°; S7-C8-C9-O10 180°, 13.87
3: C1-C2-N4-C5 1°; C2-N4-C5-C6 0°; S7-C8-C9-O10 0°, 21.05
4: C1-C2-N4-C5 0°; C2-N4-C5-C6 180°; S7-C8-C9-O10 0°, 23.53

## CC(=O)Nc1csc(NC(C)=O)n1

1: C1-C2-N4-C5 -178°; C2-N4-C5-C6 -1°; S7-C8-N9-C10 -1°; C8-N9-C10-C11 -178°, 0.00
2: C1-C2-N4-C5 0°; C2-N4-C5-C6 0°; S7-C8-N9-C10 0°; C8-N9-C10-C11 178°, 15.44
3: C1-C2-N4-C5 -179°; C2-N4-C5-C6 0°; S7-C8-N9-C10 179°; C8-N9-C10-C11 1°, 17.38
4: C1-C2-N4-C5 1°; C2-N4-C5-C6 179°; S7-C8-N9-C10 0°; C8-N9-C10-C11 178°, 20.42
5: C1-C2-N4-C5 179°; C2-N4-C5-C6 1°; S7-C8-N9-C10 178°; C8-N9-C10-C11 -178°, 32.68

## CC(=O)Nc1csc(O)n1

1: C1-C2-N4-C5 -179°; C2-N4-C5-C6 0°; S7-C8-O9-H16 180°, 0.00
2: C1-C2-N4-C5 179°; C2-N4-C5-C6 1°; S7-C8-O9-H16 1°, 13.14
3: C1-C2-N4-C5 -1°; C2-N4-C5-C6 0°; S7-C8-O9-H16 180°, 17.25
4: C1-C2-N4-C5 0°; C2-N4-C5-C6 180°; S7-C8-O9-H16 -180°, 22.09
5: C1-C2-N4-C5 0°; C2-N4-C5-C6 0°; S7-C8-O9-H16 1°, 32.25

## CC(=O)Nc1csc(S(C)(=O)=O)n1

1: C1-C2-N4-C5 -177°; C2-N4-C5-C6 0°; S7-C8-S9-C10 -120°, 0.00
2: C1-C2-N4-C5 179°; C2-N4-C5-C6 -2°; S7-C8-S9-C10 120°, 0.04
3: C1-C2-N4-C5 -178°; C2-N4-C5-C6 -3°; S7-C8-S9-C10 121°, 0.21
4: C1-C2-N4-C5 0°; C2-N4-C5-C6 -5°; S7-C8-S9-C10 121°, 21.28
5: C1-C2-N4-C5 3°; C2-N4-C5-C6 144°; S7-C8-S9-C10 122°, 21.43

## CC(=O)Nc1nc(Br)cs1

1: C1-C2-N4-C5 178°; C2-N4-C5-N6 -180°, 0.00
2: C1-C2-N4-C5 1°; C2-N4-C5-N6 -1°, 19.86
3: C1-C2-N4-C5 -1°; C2-N4-C5-N6 180°, 22.27

## CC(=O)Nc1nc(C#N)cs1

1: C1-C2-N4-C5 -178°; C2-N4-C5-N6 180°, 0.00
2: C1-C2-N4-C5 -1°; C2-N4-C5-N6 1°, 22.70
3: C1-C2-N4-C5 1°; C2-N4-C5-N6 179°, 25.73